Computed bond lengths and angles (gas phase, atoms numbered as in the SMILES, hydrogens last):

CS(=O)(=O)[C@@H](CN)COc1ccccc1

bond     length (Å)
C1-S2    1.763
S2=O3    1.436
S2=O4    1.437
S2-C5    1.791
C5-C6    1.531
C6-N7    1.464
C5-C8    1.523
C8-O9    1.418
O9-C10   1.367
C10:C11  1.395
C11:C12  1.385
C12:C13  1.393
C13:C14  1.387
C14:C15  1.395
C15:C10  1.392

angle       value (degrees)
C1-S2-O3    107.7
C1-S2-O4    108.4
C1-S2-C5    105.2
O3-S2-O4    119.7
O3-S2-C5    107.2
O4-S2-C5    107.7
S2-C5-C6    107.8
S2-C5-C8    112.5
C6-C5-C8    110.3
C5-C6-N7    108.4
C5-C8-O9    113.3
C8-O9-C10   117.8
O9-C10-C11  115.2
O9-C10-C15  124.5

N#Cc1ccc2ccc(C(N)=O)nc2c1

bond     length (Å)
N1#C2    1.158
C2-C3    1.435
C3:C4    1.419
C4:C5    1.368
C5:C6    1.416
C6:C7    1.415
C7:C8    1.366
C8:C9    1.414
C9-C10   1.509
C10-N11  1.346
C10=O12  1.218
C9:N13   1.314
N13:C14  1.362
C14:C15  1.413
C15:C3   1.376
C14:C6   1.416

angle       value (degrees)
N1-C2-C3    179.5
C2-C3-C4    119.2
C2-C3-C15   119.9
C4-C3-C15   120.9
C3-C4-C5    119.8
C4-C5-C6    120.6
C5-C6-C7    122.9
C5-C6-C14   119.3
C7-C6-C14   117.8
C6-C7-C8    119.3
C7-C8-C9    118.5
C8-C9-C10   118.0
C8-C9-N13   124.3
C10-C9-N13  117.8

COC(=O)COC(=O)[C@@H]1C[C@@H]2C[C@]2(S)C1

bond     length (Å)
C1-O2    1.434
O2-C3    1.335
C3=O4    1.201
C3-C5    1.514
C5-O6    1.414
O6-C7    1.355
C7=O8    1.203
C7-C9    1.508
C9-C10   1.537
C10-C11  1.513
C11-C12  1.503
C12-C13  1.504
C13-S14  1.778
C13-C15  1.516
C15-C9   1.550
C13-C11  1.511

angle        value (degrees)
C1-O2-C3     114.5
O2-C3-O4     125.0
O2-C3-C5     109.9
O4-C3-C5     125.1
C3-C5-O6     110.6
C5-O6-C7     114.1
O6-C7-O8     122.4
O6-C7-C9     110.5
O8-C7-C9     127.0
C7-C9-C10    112.7
C7-C9-C15    112.7
C10-C9-C15   106.0
C9-C10-C11   105.6
C10-C11-C12  118.0

COC(=O)COC(=O)[C@@H]1C[C@H]2C[C@@]2(S)C1

bond     length (Å)
C1-O2    1.434
O2-C3    1.337
C3=O4    1.200
C3-C5    1.514
C5-O6    1.414
O6-C7    1.355
C7=O8    1.202
C7-C9    1.500
C9-C10   1.534
C10-C11  1.511
C11-C12  1.505
C12-C13  1.506
C13-S14  1.777
C13-C15  1.514
C15-C9   1.547
C13-C11  1.509

angle        value (degrees)
C1-O2-C3     114.4
O2-C3-O4     125.0
O2-C3-C5     109.8
O4-C3-C5     125.2
C3-C5-O6     110.6
C5-O6-C7     114.1
O6-C7-O8     122.8
O6-C7-C9     110.6
O8-C7-C9     126.6
C7-C9-C10    113.6
C7-C9-C15    110.0
C10-C9-C15   105.3
C9-C10-C11   104.7
C10-C11-C12  117.3